Calculated enthalpies of homolysis (isolated molecules, 298.15 K, machine-learned potential, ±0.6 kcal/mol)

O=C(Cc1n[nH]c(B(O)O)n1)c1cccnc1:

bond,radicals formed,enthalpy of homolysis (kcal/mol)
B-O,O=C(Cc1n[nH]c([B]O)n1)c1cccnc1 + hydroxyl radical ([OH]),152.7
C-B,O=C(Cc1n[c][nH]n1)c1cccnc1 + O[B]O,129.5
O-H,[O]B(O)c1nc(CC(=O)c2cccnc2)n[nH]1 + hydrogen atom ([H]),119.4
C-H,O=C(Cc1n[nH]c(B(O)O)n1)c1c[c]cnc1 + hydrogen atom ([H]),113.2
C-H,O=C(Cc1n[nH]c(B(O)O)n1)c1[c]ccnc1 + hydrogen atom ([H]),111.9
N-H,O=C(CC1=N[N]C(B(O)O)=N1)c1cccnc1 + hydrogen atom ([H]),111.6
C-H,O=C(Cc1n[nH]c(B(O)O)n1)c1cc[c]nc1 + hydrogen atom ([H]),107.4
C-H,O=C(Cc1n[nH]c(B(O)O)n1)c1[c]nccc1 + hydrogen atom ([H]),106.6
C-C,[CH2]C(=O)c1cccnc1 + OB(O)c1n[c]n[nH]1,105.3
C-C,O=[C]Cc1n[nH]c(B(O)O)n1 + [c]1cccnc1,98.6
C-H,O=C([CH]c1n[nH]c(B(O)O)n1)c1cccnc1 + hydrogen atom ([H]),90.0
C-C,O=[C]c1cccnc1 + [CH2]c1n[nH]c(B(O)O)n1,75.3

O=C(Nc1ccccc1)c1nccc2cn[nH]c12:

bond,radicals formed,enthalpy of homolysis (kcal/mol)
C-H,O=C(Nc1ccccc1)c1nccc2[c]n[nH]c12 + hydrogen atom ([H]),117.8
C-N,[NH]C(=O)c1nccc2cn[nH]c12 + phenyl radical ([c]1ccccc1),116.0
C-H,O=C(Nc1ccccc1)c1nc[c]c2cn[nH]c12 + hydrogen atom ([H]),114.2
C-H,O=C(Nc1cc[c]cc1)c1nccc2cn[nH]c12 + hydrogen atom ([H]),113.4
C-H,O=C(Nc1[c]cccc1)c1nccc2cn[nH]c12 + hydrogen atom ([H]),113.4
C-H,O=C(Nc1c[c]ccc1)c1nccc2cn[nH]c12 + hydrogen atom ([H]),112.6
N-H,O=C(Nc1ccccc1)c1nccc2c1[N]N=C2 + hydrogen atom ([H]),111.1
C-H,O=C(Nc1ccccc1)c1n[c]cc2cn[nH]c12 + hydrogen atom ([H]),110.0
C-C,O=[C]Nc1ccccc1 + [c]1nccc2cn[nH]c12,104.6
N-H,O=C([N]c1ccccc1)c1nccc2cn[nH]c12 + hydrogen atom ([H]),102.3
C-N,O=[C]c1nccc2cn[nH]c12 + [NH]c1ccccc1,93.2

CC(=O)Nc1ccc(-c2ccccc2)cn1:

bond,radicals formed,enthalpy of homolysis (kcal/mol)
C-C,CC(=O)Nc1cc[c]cn1 + phenyl radical ([c]1ccccc1),119.6
C-H,CC(=O)Nc1[c]cc(-c2ccccc2)cn1 + hydrogen atom ([H]),114.1
C-H,CC(=O)Nc1ccc(-c2cc[c]cc2)cn1 + hydrogen atom ([H]),113.0
C-H,CC(=O)Nc1ccc(-c2c[c]ccc2)cn1 + hydrogen atom ([H]),112.7
C-H,CC(=O)Nc1ccc(-c2[c]cccc2)cn1 + hydrogen atom ([H]),112.6
C-H,CC(=O)Nc1c[c]c(-c2ccccc2)cn1 + hydrogen atom ([H]),112.3
C-N,CC([NH])=O + [c]1ccc(-c2ccccc2)cn1,111.3
C-H,CC(=O)Nc1ccc(-c2ccccc2)[c]n1 + hydrogen atom ([H]),107.4
N-H,CC(=O)[N]c1ccc(-c2ccccc2)cn1 + hydrogen atom ([H]),103.1
C-H,[CH2]C(=O)Nc1ccc(-c2ccccc2)cn1 + hydrogen atom ([H]),97.9
C-C,methyl radical ([CH3]) + O=[C]Nc1ccc(-c2ccccc2)cn1,88.6
C-N,acetyl radical (C[C]=O) + [NH]c1ccc(-c2ccccc2)cn1,86.1

CSCC=Cc1cccc(-c2ccccc2)c1:

bond,radicals formed,enthalpy of homolysis (kcal/mol)
C-C,CSCC=Cc1c[c]ccc1 + phenyl radical ([c]1ccccc1),118.0
C-C,[CH]=CCSC + [c]1cccc(-c2ccccc2)c1,117.2
C-H,CSCC=Cc1[c]ccc(-c2ccccc2)c1 + hydrogen atom ([H]),113.2
C-H,CSCC=Cc1cccc(-c2cc[c]cc2)c1 + hydrogen atom ([H]),113.0
C-H,CSCC=Cc1cc[c]c(-c2ccccc2)c1 + hydrogen atom ([H]),112.9
C-H,CSCC=Cc1c[c]cc(-c2ccccc2)c1 + hydrogen atom ([H]),112.6
C-H,CSCC=Cc1cccc(-c2c[c]ccc2)c1 + hydrogen atom ([H]),112.6
C-H,CSCC=Cc1cccc(-c2[c]cccc2)c1 + hydrogen atom ([H]),112.5
C-H,CSCC=Cc1[c]c(-c2ccccc2)ccc1 + hydrogen atom ([H]),112.0
C-H,CSC[C]=Cc1cccc(-c2ccccc2)c1 + hydrogen atom ([H]),109.3
C-H,CSCC=[C]c1cccc(-c2ccccc2)c1 + hydrogen atom ([H]),104.3
C-C,[CH2]SC + [CH]=Cc1cccc(-c2ccccc2)c1,95.7
C-H,[CH2]SCC=Cc1cccc(-c2ccccc2)c1 + hydrogen atom ([H]),94.0
C-H,CS[CH]C=Cc1cccc(-c2ccccc2)c1 + hydrogen atom ([H]),79.0
C-S,methyl radical ([CH3]) + [S]CC=Cc1cccc(-c2ccccc2)c1,75.0
C-S,C[S] + [CH2]C=Cc1cccc(-c2ccccc2)c1,55.2

CCc1cscn1:

bond,radicals formed,enthalpy of homolysis (kcal/mol)
C-H,CCc1[c]scn1 + hydrogen atom ([H]),118.6
C-H,CCc1cs[c]n1 + hydrogen atom ([H]),111.2
C-C,ethyl radical ([CH2]C) + [c]1cscn1,105.9
C-H,[CH2]Cc1cscn1 + hydrogen atom ([H]),102.0
C-H,C[CH]c1cscn1 + hydrogen atom ([H]),88.1
C-C,methyl radical ([CH3]) + [CH2]c1cscn1,78.8

CC(=O)NCCCCC(F)(F)F:

bond,radicals formed,enthalpy of homolysis (kcal/mol)
C-F,CC(=O)NCCCC[C](F)F + fluorine atom ([F]),127.6
N-H,CC(=O)[N]CCCCC(F)(F)F + hydrogen atom ([H]),107.2
C-C,[CH2]CCCNC(C)=O + F[C](F)F,102.2
C-H,CC(=O)NCCC[CH]C(F)(F)F + hydrogen atom ([H]),101.2
C-H,CC(=O)NC[CH]CCC(F)(F)F + hydrogen atom ([H]),99.5
C-H,CC(=O)NCC[CH]CC(F)(F)F + hydrogen atom ([H]),99.0
C-H,[CH2]C(=O)NCCCCC(F)(F)F + hydrogen atom ([H]),98.5
C-N,acetyl radical (C[C]=O) + [NH]CCCCC(F)(F)F,96.6
C-N,CC([NH])=O + [CH2]CCCC(F)(F)F,96.2
C-C,[CH2]CCNC(C)=O + [CH2]C(F)(F)F,93.5
C-H,CC(=O)N[CH]CCCC(F)(F)F + hydrogen atom ([H]),93.4
C-C,[CH2]CNC(C)=O + [CH2]CC(F)(F)F,91.3
C-C,methyl radical ([CH3]) + O=[C]NCCCCC(F)(F)F,88.7
C-C,[CH2]NC(C)=O + [CH2]CCC(F)(F)F,84.0

CN(C)c1cc(C(=O)O)no1:

bond,radicals formed,enthalpy of homolysis (kcal/mol)
C-H,CN(C)c1[c]c(C(=O)O)no1 + hydrogen atom ([H]),123.3
O-H,CN(C)c1cc(C([O])=O)no1 + hydrogen atom ([H]),111.6
C-O,CN(C)c1cc([C]=O)no1 + hydroxyl radical ([OH]),110.1
C-N,C[N]C + O=C(O)c1c[c]on1,108.1
C-C,CN(C)c1c[c]no1 + O=[C]O,107.1
C-H,[CH2]N(C)c1cc(C(=O)O)no1 + hydrogen atom ([H]),93.5
C-N,methyl radical ([CH3]) + C[N]c1cc(C(=O)O)no1,70.8

C(#Cn1cccc1)c1ccccc1:

bond,radicals formed,enthalpy of homolysis (kcal/mol)
C-C,[C]#Cn1cccc1 + phenyl radical ([c]1ccccc1),129.8
C-H,C(#Cn1[c]ccc1)c1ccccc1 + hydrogen atom ([H]),121.0
C-H,C(#Cn1c[c]cc1)c1ccccc1 + hydrogen atom ([H]),119.5
C-H,C(#Cn1cccc1)c1[c]cccc1 + hydrogen atom ([H]),113.9
C-H,C(#Cn1cccc1)c1cc[c]cc1 + hydrogen atom ([H]),112.9
C-H,C(#Cn1cccc1)c1c[c]ccc1 + hydrogen atom ([H]),112.7
C-N,[C]#Cc1ccccc1 + C1=C[N]C=C1,106.6